Calculated bond strengths of NC(=O)C1CNC(=O)C1 (gas phase, 298.15 K, from a machine-learned potential, ±2 kJ/mol):

bond: radicals formed; bond dissociation enthalpy (kJ/mol)
C-C: N[C]=O + O=C1C[CH]CN1; 354
C-H: NC(=O)[C]1CNC(=O)C1 + hydrogen atom, [H]; 380
C-H: NC(=O)C1[CH]NC(=O)C1 + hydrogen atom, [H]; 390
C-H: NC(=O)C1[CH]C(=O)NC1 + hydrogen atom, [H]; 401
C-N: amino radical, [NH2] + O=[C]C1CNC(=O)C1; 417
N-H: NC(=O)C1C[N]C(=O)C1 + hydrogen atom, [H]; 449
N-H: [NH]C(=O)C1CNC(=O)C1 + hydrogen atom, [H]; 470